## Enthalpies of isomers of C14H22N8OS (calculated, isolated molecules, 298.15 K, from a machine-learned potential, ±0.3 kcal/mol)

isomer: relative enthalpy (kcal/mol)
- NCc1nncc2nnn(CS[C@H]3C[C@H](NN)C[C@H]4OCC[C@H]43)c12: 0.0
- NCc1nncc2nnn(CS[C@H]3C[C@H](NN)C[C@H]4OCC[C@@H]43)c12: 0.9
- NCc1nncc2nnn(CS[C@H]3C[C@H](NN)C[C@@H]4OCC[C@@H]43)c12: 1.3
- NCc1nncc2nnn(CS[C@H]3C[C@H](NN)C[C@@H]4OCC[C@H]43)c12: 2.4